**Conformers (computed, isolated molecules, atoms numbered as in the SMILES, hydrogens last, ±0.004 eV)**

C=C/C=C\C=N/c1ccccc1:

conformer: shape, energy above the lowest (eV)
- 1: C1-C2-C3-C4 180°; C3-C4-C5-N6 -175°; C5-N6-C7-C8 66°, 0.000
- 2: C1-C2-C3-C4 180°; C3-C4-C5-N6 -180°; C5-N6-C7-C8 93°, 0.006
- 3: C1-C2-C3-C4 -39°; C3-C4-C5-N6 168°; C5-N6-C7-C8 -58°, 0.106

C=C/C=C/C=N/c1ccncc1:

- 1: C1-C2-C3-C4 180°; C3-C4-C5-N6 180°; C5-N6-C7-C8 -91°, 0.000
- 2: C1-C2-C3-C4 -26°; C3-C4-C5-N6 -179°; C5-N6-C7-C8 -133°, 0.091
- 3: C1-C2-C3-C4 -180°; C3-C4-C5-N6 2°; C5-N6-C7-C8 89°, 0.105
- 4: C1-C2-C3-C4 -30°; C3-C4-C5-N6 -4°; C5-N6-C7-C8 -48°, 0.201